**Deprotonation enthalpies (computed, isolated molecules, 298.15 K, ±1.7 kJ/mol)**

[N-]=[N+]=CCN

ion formed         atom  deprotonation enthalpy (kJ/mol)
[N-]=[N+]=CC[NH-]  N     1616

[N-]=[N+]=CCO

ion formed        atom  deprotonation enthalpy (kJ/mol)
[N-]=[N+]=CC[O-]  O     1539